**Conformers (computed, gas phase, atoms numbered as in the SMILES, hydrogens last, machine-learned potential, ±0.4 kJ/mol)**

**CSc1cc(C(=O)NC2CCCC2)c([Si](C)(C)C)cn1**

conformer	shape	relative energy (kJ/mol)
1	C1-S2-C3-C4 -179°; C4-C5-C6-O7 -140°; C5-C6-N8-C9 179°; C6-N8-C9-C10 161°; C5-C14-Si15-C16 48°	0.00
2	C1-S2-C3-C4 180°; C4-C5-C6-O7 -135°; C5-C6-N8-C9 179°; C6-N8-C9-C10 78°; C5-C14-Si15-C16 -80°	0.45
3	C1-S2-C3-C4 -180°; C4-C5-C6-O7 -140°; C5-C6-N8-C9 179°; C6-N8-C9-C10 -172°; C5-C14-Si15-C16 -79°	0.46
4	C1-S2-C3-C4 180°; C4-C5-C6-O7 -138°; C5-C6-N8-C9 -179°; C6-N8-C9-C10 -163°; C5-C14-Si15-C16 -79°	1.13
5	C1-S2-C3-C4 -179°; C4-C5-C6-O7 135°; C5-C6-N8-C9 178°; C6-N8-C9-C10 -60°; C5-C14-Si15-C16 -163°	6.94

**COc1ccc(/C=C/C=C/C=C\CN)cc1**

conformer	shape	relative energy (kJ/mol)
1	C1-O2-C3-C4 -180°; C5-C6-C7-C8 -2°; C7-C8-C9-C10 179°; C9-C10-C11-C12 180°; C11-C12-C13-N14 -122°	0.00
2	C1-O2-C3-C4 179°; C5-C6-C7-C8 -174°; C7-C8-C9-C10 -180°; C9-C10-C11-C12 -179°; C11-C12-C13-N14 -131°	0.95
3	C1-O2-C3-C4 -1°; C5-C6-C7-C8 4°; C7-C8-C9-C10 -180°; C9-C10-C11-C12 178°; C11-C12-C13-N14 66°	5.59
4	C1-O2-C3-C4 -1°; C5-C6-C7-C8 178°; C7-C8-C9-C10 180°; C9-C10-C11-C12 -179°; C11-C12-C13-N14 -131°	5.85
5	C1-O2-C3-C4 -1°; C5-C6-C7-C8 3°; C7-C8-C9-C10 -179°; C9-C10-C11-C12 -178°; C11-C12-C13-N14 -128°	6.70